# Isomers of C6H8O2SSi (calculated, gas phase, 298.15 K, ±0.5 kcal/mol)

| isomer | relative enthalpy (kcal/mol) |
| --- | --- |
| O=C(O)[SiH2]Cc1cccs1 | 0.0 |
| COC(=O)c1ccc([SiH3])s1 | 7.2 |
| CC(=O)Oc1ccc([SiH3])s1 | 11.9 |